Conformers (computed, isolated molecules, atoms numbered as in the SMILES, hydrogens last, machine-learned potential, ±0.1 kcal/mol):

CC(=O)CCC(=O)C[C@@H](O)[C@H]1CO1

conformer: shape, energy above the lowest (kcal/mol)
1: C1-C2-C4-C5 -166°; C2-C4-C5-C6 73°; C4-C5-C6-O7 24°; C5-C6-C8-C9 92°; C6-C8-C9-O10 -63°; hydrogen bond O10-H···O3 1.94 Å, 0.00
2: C1-C2-C4-C5 -152°; C2-C4-C5-C6 65°; C4-C5-C6-O7 3°; C5-C6-C8-C9 127°; C6-C8-C9-O10 173°, 0.25
3: C1-C2-C4-C5 -173°; C2-C4-C5-C6 62°; C4-C5-C6-O7 27°; C5-C6-C8-C9 69°; C6-C8-C9-O10 66°; hydrogen bond O10-H···O3 2.00 Å, 0.63
4: C1-C2-C4-C5 -173°; C2-C4-C5-C6 64°; C4-C5-C6-O7 26°; C5-C6-C8-C9 178°; C6-C8-C9-O10 63°; hydrogen bond O10-H···O7 2.13 Å, 0.93
5: C1-C2-C4-C5 -156°; C2-C4-C5-C6 66°; C4-C5-C6-O7 4°; C5-C6-C8-C9 -110°; C6-C8-C9-O10 61°; hydrogen bond O10-H···O13 2.17 Å, 0.95

CC(=O)CCC(=O)C[C@@H](O)c1ccco1

1: C1-C2-C4-C5 -178°; C2-C4-C5-C6 64°; C4-C5-C6-O7 33°; C5-C6-C8-C9 -180°; C6-C8-C9-O10 60°; hydrogen bond O10-H···O7 2.10 Å, 0.00
2: C1-C2-C4-C5 -165°; C2-C4-C5-C6 66°; C4-C5-C6-O7 12°; C5-C6-C8-C9 -145°; C6-C8-C9-O10 -64°; hydrogen bond O10-H···O7 1.99 Å, 0.12
3: C1-C2-C4-C5 -158°; C2-C4-C5-C6 67°; C4-C5-C6-O7 6°; C5-C6-C8-C9 -131°; C6-C8-C9-O10 -59°; hydrogen bond O10-H···O7 1.95 Å, 1.22
4: C1-C2-C4-C5 -173°; C2-C4-C5-C6 -176°; C4-C5-C6-O7 2°; C5-C6-C8-C9 173°; C6-C8-C9-O10 63°; hydrogen bond O10-H···O7 2.10 Å, 1.52
5: C1-C2-C4-C5 164°; C2-C4-C5-C6 -65°; C4-C5-C6-O7 -14°; C5-C6-C8-C9 59°; C6-C8-C9-O10 -70°, 2.65

CC(=O)N[C@@H](O)CC(=O)CC(C)(C)C

1: C1-C2-N4-C5 -177°; C2-N4-C5-O6 60°; N4-C5-O6-H20 -62°; N4-C5-C7-C8 -61°; C5-C7-C8-O9 72°; hydrogen bond N4-H···O9 2.11 Å; hydrogen bond O6-H···O3 2.15 Å, 0.00
2: C1-C2-N4-C5 -176°; C2-N4-C5-O6 59°; N4-C5-O6-H20 -61°; N4-C5-C7-C8 -61°; C5-C7-C8-O9 75°; hydrogen bond N4-H···O9 2.13 Å; hydrogen bond O6-H···O3 2.14 Å, 0.60
3: C1-C2-N4-C5 178°; C2-N4-C5-O6 59°; N4-C5-O6-H20 -58°; N4-C5-C7-C8 58°; C5-C7-C8-O9 -73°; hydrogen bond N4-H···O9 2.15 Å; hydrogen bond O6-H···O3 2.05 Å, 1.78
4: C1-C2-N4-C5 179°; C2-N4-C5-O6 58°; N4-C5-O6-H20 -59°; N4-C5-C7-C8 58°; C5-C7-C8-O9 -77°; hydrogen bond N4-H···O9 2.18 Å; hydrogen bond O6-H···O3 2.05 Å, 2.08
5: C1-C2-N4-C5 -173°; C2-N4-C5-O6 162°; N4-C5-O6-H20 176°; N4-C5-C7-C8 179°; C5-C7-C8-O9 23°; hydrogen bond O6-H···O9 1.99 Å, 3.22

CC(=O)N[C@@H](O)CC(=O)Cc1ccco1

1: C1-C2-N4-C5 -177°; C2-N4-C5-O6 59°; N4-C5-O6-H21 -61°; N4-C5-C7-C8 -60°; C5-C7-C8-O9 75°; hydrogen bond N4-H···O9 2.14 Å; hydrogen bond O6-H···O3 2.13 Å, 0.00
2: C1-C2-N4-C5 180°; C2-N4-C5-O6 59°; N4-C5-O6-H21 -61°; N4-C5-C7-C8 66°; C5-C7-C8-O9 50°; hydrogen bond O6-H···O3 2.10 Å, 1.09
3: C1-C2-N4-C5 169°; C2-N4-C5-O6 56°; N4-C5-O6-H21 -55°; N4-C5-C7-C8 59°; C5-C7-C8-O9 -23°; hydrogen bond N4-H···O9 2.12 Å; hydrogen bond O6-H···O3 1.93 Å, 1.14
4: C1-C2-N4-C5 -177°; C2-N4-C5-O6 -53°; N4-C5-O6-H21 54°; N4-C5-C7-C8 61°; C5-C7-C8-O9 26°; hydrogen bond O6-H···O3 1.99 Å, 1.16
5: C1-C2-N4-C5 169°; C2-N4-C5-O6 55°; N4-C5-O6-H21 -54°; N4-C5-C7-C8 57°; C5-C7-C8-O9 -14°; hydrogen bond N4-H···O9 2.13 Å; hydrogen bond O6-H···O3 1.92 Å, 1.81

CC(=O)NCC(=O)C[C@@H](O)B(O)O

1: C1-C2-N4-C5 -175°; C2-N4-C5-C6 52°; N4-C5-C6-O7 45°; C5-C6-C8-C9 150°; C6-C8-C9-O10 -69°; hydrogen bond O10-H···O3 1.97 Å; hydrogen bond O12-H···O10 2.16 Å, 0.00
2: C1-C2-N4-C5 -177°; C2-N4-C5-C6 176°; N4-C5-C6-O7 1°; C5-C6-C8-C9 127°; C6-C8-C9-O10 169°; hydrogen bond O12-H···O10 2.16 Å, 1.41
3: C1-C2-N4-C5 -169°; C2-N4-C5-C6 72°; N4-C5-C6-O7 20°; C5-C6-C8-C9 -46°; C6-C8-C9-O10 178°; hydrogen bond O13-H···O10 2.13 Å, 3.57